Tautomers, calculated (gas phase, 298.15 K, ±0.02 eV)

tautomer A: tautomer B | ΔH (A to B) (eV) | ΔG (A to B) (eV)
C#CCC=CC(=O)CN(C)C: C#CC=CCC(=O)CN(C)C | -0.055 | -0.052
C#CCC=CC(=O)CN(C)C: C#CC=CCC(O)=CN(C)C | 0.185 | 0.197
C#CCC=CC(=O)CN(C)C: C#CC=CC=C(O)CN(C)C | -0.037 | -0.006
C#CCC=CC(=O)CN(C)C: C#CCC=CC(O)=CN(C)C | 0.157 | 0.163
C#CCC=CC(=O)COC(C)=O: C#CC=CCC(O)=COC(C)=O | 0.310 | 0.297
C#CCC=CC(=O)COC(C)=O: C#CC=CC=C(O)COC(C)=O | 0.010 | 0.028
C#CCC=CC(=O)COC(C)=O: C#CC=CCC(=O)COC(=C)O | 0.995 | 1.044
C#CCC=CC(=O)COC(C)=O: C#CCC=CC(O)=COC(=C)O | 1.427 | 1.438
C#CCC=CC(=O)CS: C#CC=CCC(=O)CS | -0.009 | -0.015
C#CCC=CC(=O)CS: C#CC=CCC(O)=CS | 0.194 | 0.223
C#CCC=CC(=O)CS: C#CCC=CC(O)C=S | 0.669 | 0.694
C#CCC=CC(=O)CS: C#CCC=CC(O)=CS | 0.173 | 0.197
C#CCC=CC(=O)Cc1ccccc1: C#CCC=CC(O)=Cc1ccccc1 | 0.226 | 0.239
C#CCC=CC(=O)Cc1ccccc1: C#CC=CCC(=O)Cc1ccccc1 | -0.066 | -0.056
C#CCC=CC(=O)Cc1ccccc1: C#CC=CCC(O)=Cc1ccccc1 | 0.249 | 0.277
C#CCC=CC(=O)Cc1ccccc1: C#CC=CC=C(O)Cc1ccccc1 | 0.133 | 0.144